## Geometry (computed, gas phase, Å, at the energy minimum)

### C[P@](CB(O)O)C(F)(F)NC[C@@H]1OCC[C@@](F)(Cl)N1C(F)(F)F, C9H15BClF6N2O3P

Rotational constants (GHz): 0.401, 0.121, 0.114

38
C[P@](CB(O)O)C(F)(F)NC[C@@H]1OCC[C@@](F)(Cl)N1C(F)(F)F
H -2.340 2.109 -0.353
H -4.112 0.437 -0.355
H -0.152 -1.578 0.979
H -0.815 -0.644 -1.808
H 3.907 0.761 2.405
C -2.187 1.199 -0.926
H 5.376 1.066 1.462
H -4.070 1.131 -1.988
N -2.378 -1.651 -1.006
P 3.630 0.295 0.003
H 0.100 1.420 0.648
C 2.711 1.894 -0.045
H 0.069 -2.618 -0.435
C 0.001 -1.585 -0.094
F 1.729 -0.505 1.779
C -1.148 -0.879 -0.793
F 2.759 -2.100 0.748
C 2.242 -0.829 0.558
F -2.046 -2.848 0.881
F -3.710 -3.369 -0.358
H 1.570 -0.982 -1.308
N 1.197 -0.805 -0.385
F -3.787 -1.594 0.842
C 4.530 0.394 1.593
F -4.501 -1.496 -1.857
H -1.635 1.442 -1.839
Cl -2.697 -0.786 -3.488
H 1.761 3.177 2.897
H 2.144 1.880 -0.977
O -1.398 0.334 -0.115
H 4.914 -0.595 1.838
H 3.494 2.648 -0.165
O 0.462 2.061 1.272
C -3.311 -0.860 -1.805
C -3.516 0.542 -1.261
O 2.391 2.990 2.197
C -2.980 -2.352 0.079
B 1.797 2.298 1.180

### C[P@](CB(O)O)[C@]1(N)CC[C@@H](F)CCS1, C8H18BFNO2PS

Rotational constants (GHz): 0.802, 0.312, 0.269

33
C[P@](CB(O)O)[C@]1(N)CC[C@@H](F)CCS1
C 0.125 -0.088 -3.250
H 1.025 -1.593 3.317
H -0.674 2.083 -1.711
H 2.929 -2.365 1.689
H -2.634 -0.998 1.758
H -2.238 0.901 0.188
H 1.622 -1.374 -2.401
C -1.737 -0.857 2.360
H 0.703 0.136 3.201
H 0.055 -1.596 -1.656
B 2.496 -0.507 2.096
N 0.004 1.693 0.980
H 0.078 -0.749 -4.119
S 1.305 0.239 -0.748
C 0.728 -0.846 -2.074
H 0.777 0.747 -3.508
C 1.033 -0.738 2.634
H -1.833 -0.527 -0.726
C -0.188 0.418 0.302
P -0.224 -1.147 1.349
O 2.965 0.776 2.086
H -1.989 -0.362 -2.977
C -1.453 1.323 -1.776
O 3.344 -1.504 1.711
C -1.266 0.459 -3.009
H -2.405 1.838 -1.903
H 3.847 0.829 1.710
H -1.754 -1.592 3.165
C -1.493 0.487 -0.495
F -1.599 1.222 -4.132
H -1.755 0.138 2.810
H 0.911 1.738 1.431
H -0.703 1.814 1.697

### C[P@](CB(O)O)[C@@]1(N)CC[C@@H](F)CCS1, C8H18BFNO2PS

Rotational constants (GHz): 0.799, 0.324, 0.276

33
C[P@](CB(O)O)[C@@]1(N)CC[C@@H](F)CCS1
H 2.307 -0.369 -0.693
C -0.168 1.808 2.234
H -1.694 3.921 -0.080
H 1.622 -3.738 -1.396
H -0.042 -2.002 -3.662
N 1.370 -0.174 -1.022
C -0.875 0.561 -0.434
O -0.545 -1.950 -2.847
C -0.697 3.089 1.604
H 2.328 -2.340 0.151
O 1.252 -3.267 -2.141
H -1.639 -2.365 -0.500
C 0.453 0.009 0.088
F -2.747 2.396 0.664
H 0.206 2.018 3.234
H 1.726 -3.294 1.520
H -1.105 -0.017 -1.330
H 0.144 3.754 1.400
H 2.373 -1.680 1.800
C -0.906 2.056 -0.771
H -1.668 0.346 0.284
H -0.936 1.042 2.335
C -1.494 2.928 0.327
B 0.103 -2.585 -1.827
H 0.091 2.433 -1.012
S 1.243 1.117 1.335
C 1.798 -2.289 1.103
H -1.526 2.201 -1.656
C -0.585 -2.631 -0.409
H 1.426 0.676 -1.573
H -1.349 3.599 2.318
H -0.566 -3.653 -0.014
P 0.100 -1.599 0.970

### C[P@](CB(O)O)NNc1ccc2ncc(O)cc2c1, C11H15BN3O3P

Rotational constants (GHz): 0.807, 0.136, 0.132

34
C[P@](CB(O)O)NNc1ccc2ncc(O)cc2c1
P -2.395 -1.374 0.959
C 0.314 1.476 0.546
C 2.289 1.947 -0.827
H -2.056 0.305 -1.371
N -2.263 0.308 0.650
H 2.014 2.159 2.568
C 1.528 1.628 -1.976
H 5.320 2.905 -0.053
H -3.075 0.832 0.937
H -4.298 -5.124 -0.163
O -2.096 -4.525 -0.815
H -0.160 1.410 1.514
N -1.753 0.818 -0.554
O 4.610 2.912 2.390
O -4.321 -4.166 -0.210
B -3.118 -3.648 -0.569
H -3.942 -1.648 -0.861
H -0.088 -1.425 1.695
H 2.015 1.692 -2.939
H -0.360 1.012 -2.746
H -0.572 -2.947 0.943
C -0.634 -1.861 0.860
C 0.219 1.250 -1.862
C 4.286 2.612 0.077
C -0.400 1.166 -0.587
C 3.753 2.570 1.389
C 2.450 2.200 1.576
C 1.668 1.872 0.443
C -2.963 -2.083 -0.653
H 4.149 2.860 3.231
H -1.279 -4.099 -1.074
N 3.590 2.314 -0.992
H -0.162 -1.541 -0.071
H -2.271 -1.807 -1.456

### C[P@](CBr)[C@H](O[C@H]1CC[C@@]1(C)C(F)(F)F)c1cccc2nn[nH]c12, C15H18BrF3N3OP

Rotational constants (GHz): 0.200, 0.175, 0.117

42
C[P@](CBr)[C@H](O[C@H]1CC[C@@]1(C)C(F)(F)F)c1cccc2nn[nH]c12
N 0.939 -2.266 -3.911
C -1.888 2.612 -1.851
C 2.531 -1.019 1.274
H -1.762 -3.199 -3.921
H -2.190 1.852 -2.567
C 0.176 -0.921 -2.276
C -2.018 -0.872 -1.416
O 1.000 0.514 0.086
H -0.647 -1.312 3.912
C 0.046 3.512 0.030
H 1.809 -2.403 2.839
H -0.646 -2.194 2.383
H 3.180 -0.147 1.268
F 1.940 1.480 2.679
P -0.142 2.347 -1.364
F 0.766 0.802 4.347
C 0.811 0.839 3.006
H 2.121 -0.069 -2.082
H -2.763 -0.478 -0.736
Br -3.246 2.570 -0.435
H -3.413 -2.234 -2.327
N 1.494 -0.720 -2.521
C -1.486 -2.423 -3.222
H 0.063 4.529 -0.362
C 2.029 -1.347 2.700
H 1.001 3.312 0.514
H -1.442 -0.622 2.493
H 0.553 -1.460 0.464
C -0.176 -1.927 -3.177
F -0.209 1.615 2.607
H 2.640 -0.997 3.528
C 1.101 -0.623 0.908
N 1.925 -1.535 -3.508
C -0.734 -0.360 -1.365
H -1.984 3.592 -2.310
C 0.724 -0.551 2.424
C -0.584 -1.203 2.831
C -2.392 -1.881 -2.334
H -0.755 3.416 0.760
H -1.037 0.851 0.375
H 2.979 -1.821 0.696
C -0.313 0.739 -0.437